# Computed geometry and vibrations (gas phase, Å, at the energy minimum)

## FCCO[C@@H]1CCCCN1, C7H14FNO

24
C7H14FNO
H -0.1442 -3.5430 1.1680
F -0.5257 4.1548 -0.9730
H -1.3246 0.5479 1.8303
C -0.8996 -1.5802 1.6905
O 0.1053 1.4873 -0.1383
H 0.6609 3.7062 -2.5284
C 0.1582 -2.4974 1.0851
H -1.2026 -0.0423 -0.5643
H 0.3780 0.1366 2.0241
H 1.6098 -0.5240 -0.0806
H -1.8634 -1.7839 1.2146
C -0.5339 -0.1132 1.4754
C 0.4004 -2.1335 -0.3766
H 0.8385 1.3574 -2.0703
C 0.1153 1.9271 -1.4815
H 1.3860 3.5489 -0.9062
C 0.4915 3.3777 -1.5031
N 0.7402 -0.7234 -0.5669
C -0.2795 0.1464 0.0035
H -1.0254 -1.7838 2.7538
H -0.5034 -2.3349 -0.9582
H 1.0960 -2.3874 1.6375
H 1.1978 -2.7386 -0.8063
H -0.8757 1.7955 -1.9292

Frequencies (harmonic, cm-1): 28, 76, 101, 157, 208, 240, 286, 343, 377, 438, 465, 512, 522, 611, 811, 822, 860, 896, 898, 915, 941, 957, 996, 1070, 1085, 1105, 1111, 1136, 1145, 1167, 1187, 1199, 1244, 1265, 1290, 1305, 1311, 1341, 1368, 1372, 1384, 1391, 1399, 1419, 1454, 1473, 1490, 1494, 1496, 1504, 1508, 1512, 2962, 3010, 3020, 3024, 3030, 3036, 3058, 3071, 3076, 3086, 3094, 3098, 3122, 3474
Zero-point energy: 134.2 kcal/mol
Entropy at 298.15 K (vibrations below 60 cm^-1 counted as 60): 412.0 J/(mol K)
Rotational constants (GHz): 3.496, 0.590, 0.528

## FCCOc1cccnc1, C7H8FNO

18
C7H8FNO
H -0.9730 1.5727 -3.5199
H 0.4564 1.4604 -1.6052
H 0.1444 -2.4656 0.4057
C 0.7788 -1.5963 2.2798
H 1.3460 -0.3830 3.9702
C -0.4874 0.9089 -1.5520
N 0.8161 0.7954 2.3763
F -2.2851 0.1824 -2.9072
H -1.2191 1.5079 -1.0049
C 0.3916 0.8263 1.1074
C -0.9844 0.6482 -2.9433
C 0.3375 -1.5655 0.9711
C 0.1374 -0.3263 0.3677
C 1.0031 -0.3920 2.9445
H 0.9478 -2.5364 2.7839
H -0.3705 -0.1045 -3.4350
H 0.2533 1.8097 0.6819
O -0.2929 -0.3423 -0.9207

Frequencies (harmonic, cm-1): 48, 66, 134, 179, 238, 297, 418, 429, 479, 520, 610, 636, 719, 817, 818, 900, 918, 947, 952, 995, 1034, 1060, 1110, 1125, 1128, 1148, 1220, 1264, 1270, 1308, 1314, 1370, 1411, 1448, 1463, 1501, 1506, 1526, 1623, 1640, 3016, 3064, 3075, 3127, 3182, 3197, 3202, 3215
Zero-point energy: 89.6 kcal/mol
Entropy at 298.15 K (vibrations below 60 cm^-1 counted as 60): 391.4 J/(mol K)
Rotational constants (GHz): 4.141, 0.632, 0.573

## FCN[C@@H]1N[C@@H](CCc2ccccc2)CCO1, C13H19FN2O

36
C13H19FN2O
C 1.0985 2.2712 2.5943
C 1.0510 -0.0471 -1.7660
H 2.9729 -0.4185 0.3216
H 2.3852 1.7600 0.9551
H 2.8831 -1.6761 1.5349
H -0.4734 0.0383 4.5931
C 0.3424 -0.8653 -0.6973
H -1.1336 -2.2863 -0.7053
H -2.1023 0.2154 -0.5889
N -2.5241 -0.2635 -1.3698
H 1.7283 0.6758 -1.3087
H -3.9051 -0.0603 -2.8665
C 1.6172 0.0032 1.9123
H -2.1620 -1.7181 -2.7756
H -0.5089 1.4300 -1.9951
C -3.5098 0.4989 -2.0208
C 1.2776 -1.7456 0.1157
C -1.5813 -1.0037 -2.1932
H -0.2237 2.4821 4.2729
H 1.2179 3.3359 2.4503
O -0.9153 -0.2308 -3.1576
H 1.8058 -2.4158 -0.5651
H 1.6303 -0.7187 -2.4029
C 0.1484 0.4195 3.7951
H 0.4665 1.1970 -3.4469
C 1.7564 1.3803 1.7506
C 0.2890 1.7929 3.6170
N -0.6277 -1.7246 -1.3793
C 0.0169 0.6845 -2.6002
H -0.1412 -0.1610 -0.0012
C 2.2823 -0.9633 0.9670
C 0.8080 -0.4646 2.9502
H 0.6936 -1.5315 3.0976
H 0.6714 -2.3759 0.7737
F -3.0323 1.7171 -2.5337
H -4.3023 0.7684 -1.3274

Frequencies (harmonic, cm-1): 24, 27, 46, 56, 88, 127, 156, 165, 197, 243, 290, 300, 347, 370, 392, 412, 447, 465, 489, 502, 558, 581, 594, 629, 669, 711, 724, 751, 772, 789, 816, 860, 863, 911, 934, 949, 963, 963, 988, 994, 1005, 1018, 1019, 1035, 1050, 1069, 1089, 1113, 1141, 1147, 1162, 1173, 1193, 1199, 1213, 1220, 1230, 1243, 1264, 1293, 1299, 1326, 1342, 1351, 1359, 1370, 1377, 1397, 1402, 1421, 1423, 1427, 1471, 1485, 1487, 1492, 1500, 1516, 1519, 1523, 1533, 1632, 1653, 2933, 3020, 3021, 3041, 3043, 3077, 3078, 3083, 3088, 3099, 3118, 3140, 3166, 3168, 3185, 3194, 3207, 3523, 3585
Zero-point energy: 196.0 kcal/mol
Entropy at 298.15 K (vibrations below 60 cm^-1 counted as 60): 524.4 J/(mol K)
Rotational constants (GHz): 0.703, 0.274, 0.238

## FCN[C@@H]1N[C@H](CCc2ccccc2)CCO1, C13H19FN2O

36
C13H19FN2O
H -3.7093 -1.5864 0.4859
H 2.2039 -0.8847 0.3543
C 1.0189 -1.8822 1.8356
C -1.2651 -1.8883 1.4110
C 2.0806 2.1734 -0.4513
C 0.2458 -0.5564 -1.7139
O -0.1831 -2.6311 1.9395
C 1.3995 0.3758 -2.0946
H 2.8731 1.5232 -0.1017
C 0.1068 -0.7980 -0.2203
C 1.3122 -1.5134 0.3900
H 0.9349 -0.9721 2.4427
H -0.6955 -0.1364 -2.0738
H 2.5562 3.7366 0.9400
H -0.4022 2.2930 -2.7404
H 1.4289 0.4610 -3.1823
H 0.3801 -1.5195 -2.2164
H -2.3345 -3.2490 2.4502
N -2.4149 -2.7377 1.5830
C 1.9042 3.4230 0.1368
H -0.7166 4.5072 -1.7094
F -3.9072 -1.1403 2.4321
C 0.2459 2.6057 -1.9311
H 2.3529 -0.0582 -1.7899
H -1.3343 -0.9431 1.9682
C 0.0663 3.8543 -1.3497
C 1.2530 1.7461 -1.4877
H -1.0995 -2.4340 -0.4927
H 1.5164 -2.4231 -0.1820
H 1.8024 -2.5055 2.2590
H -0.0173 0.1669 0.2827
H 0.7537 5.2359 0.1459
C -3.6660 -2.1084 1.4368
C 0.8941 4.2659 -0.3091
N -1.1223 -1.5589 0.0239
H -4.4621 -2.8414 1.5283

Frequencies (harmonic, cm-1): 20, 27, 44, 52, 96, 117, 144, 179, 193, 216, 286, 310, 360, 386, 403, 411, 442, 464, 498, 515, 553, 574, 599, 626, 629, 711, 754, 760, 775, 809, 854, 859, 890, 924, 939, 948, 958, 961, 987, 999, 1005, 1019, 1021, 1050, 1055, 1083, 1114, 1117, 1125, 1159, 1164, 1173, 1199, 1208, 1226, 1230, 1236, 1241, 1262, 1286, 1313, 1326, 1333, 1343, 1355, 1375, 1382, 1391, 1404, 1409, 1420, 1430, 1475, 1487, 1490, 1493, 1501, 1507, 1516, 1523, 1533, 1632, 1654, 2974, 2991, 3016, 3023, 3032, 3044, 3073, 3086, 3092, 3098, 3117, 3166, 3166, 3168, 3185, 3195, 3207, 3479, 3573
Zero-point energy: 196.2 kcal/mol
Entropy at 298.15 K (vibrations below 60 cm^-1 counted as 60): 525.3 J/(mol K)
Rotational constants (GHz): 0.713, 0.234, 0.211

## FCNc1ncn[nH]1, C3H5FN4

13
C3H5FN4
F -2.3193 0.5429 0.6333
N -0.0329 1.0087 0.7300
C 1.7975 -1.6378 -0.4673
C 0.5227 -0.1081 0.1454
N -0.1088 -0.8669 -0.7674
H 2.6711 -2.2585 -0.5531
H -1.0790 -0.8670 -1.0244
N 1.7387 -0.5571 0.3637
H 0.2648 1.1757 1.6746
C -1.2993 1.4609 0.3348
H -1.3335 1.5974 -0.7444
H -1.5379 2.3841 0.8513
N 0.7158 -1.8742 -1.1766

Frequencies (harmonic, cm-1): 61, 99, 223, 315, 400, 446, 519, 615, 678, 705, 752, 907, 960, 975, 1039, 1103, 1110, 1197, 1233, 1302, 1307, 1342, 1411, 1430, 1506, 1524, 1564, 1650, 3086, 3166, 3277, 3648, 3673
Zero-point energy: 61.8 kcal/mol
Entropy at 298.15 K (vibrations below 60 cm^-1 counted as 60): 350.4 J/(mol K)
Rotational constants (GHz): 5.541, 1.428, 1.196

## FCc1ccnc(NCc2ncon2)n1, C8H8FN5O

23
C8H8FN5O
C 1.6161 0.8180 -2.3017
C 0.2989 0.7903 -2.7503
C -0.0099 -0.8718 2.2696
H -2.5811 -0.1487 -1.6145
H -0.6360 1.1294 2.0062
C 0.9187 0.8412 -0.1556
C 0.2938 -2.9121 2.4162
N -1.2196 -1.3512 2.2432
H 2.2161 0.6866 1.3515
C -0.6716 0.7824 -1.7650
N 1.2529 0.9106 1.1677
F -2.3651 0.7036 -3.4261
H 2.4390 0.8184 -3.0052
H 0.6963 0.9182 3.1487
N -0.3784 0.8061 -0.4635
H -2.6260 1.6239 -1.6562
N 0.9848 -1.8233 2.3766
H 0.6505 -3.9243 2.4969
N 1.9491 0.8408 -1.0181
C 0.2887 0.5924 2.1934
H 0.0458 0.7675 -3.7969
C -2.1394 0.7393 -2.0647
O -1.0236 -2.7376 2.3476

Frequencies (harmonic, cm-1): 17, 36, 46, 68, 144, 146, 189, 222, 232, 323, 370, 425, 448, 517, 544, 608, 620, 627, 661, 676, 776, 796, 815, 835, 898, 912, 931, 976, 989, 1003, 1007, 1041, 1044, 1106, 1110, 1150, 1153, 1235, 1262, 1264, 1294, 1304, 1342, 1373, 1391, 1398, 1446, 1467, 1498, 1504, 1528, 1560, 1605, 1633, 1635, 3068, 3085, 3122, 3155, 3176, 3244, 3276, 3632
Zero-point energy: 107.2 kcal/mol
Entropy at 298.15 K (vibrations below 60 cm^-1 counted as 60): 472.1 J/(mol K)
Rotational constants (GHz): 0.982, 0.373, 0.311